# Conformers (computed, gas phase, atoms numbered as in the SMILES, hydrogens last, machine-learned potential, ±0.1 kcal/mol)

## CC#C[C@@H](O)[C@H](O)CCC(C)=O

conformer,shape,energy above the lowest (kcal/mol)
1,C3-C4-O5-H17 55°; C3-C4-C6-O7 51°; C4-C6-O7-H19 -41°; C4-C6-C8-C9 66°; C6-C8-C9-C10 -88°; hydrogen bond O5-H···O12 1.89 Å,0.00
2,C3-C4-O5-H17 35°; C3-C4-C6-O7 -176°; C4-C6-O7-H19 45°; C4-C6-C8-C9 175°; C6-C8-C9-C10 69°; hydrogen bond O7-H···O5 2.18 Å,0.07
3,C3-C4-O5-H17 166°; C3-C4-C6-O7 -174°; C4-C6-O7-H19 -157°; C4-C6-C8-C9 71°; C6-C8-C9-C10 83°; hydrogen bond O5-H···O7 2.11 Å; hydrogen bond O7-H···O12 1.96 Å,0.94
4,C3-C4-O5-H17 -45°; C3-C4-C6-O7 66°; C4-C6-O7-H19 -90°; C4-C6-C8-C9 175°; C6-C8-C9-C10 -85°; hydrogen bond O7-H···O12 2.05 Å,1.10
5,C3-C4-O5-H17 34°; C3-C4-C6-O7 -175°; C4-C6-O7-H19 42°; C4-C6-C8-C9 170°; C6-C8-C9-C10 -82°; hydrogen bond O7-H···O5 2.17 Å,1.38

## CS/C=C\CN

conformer,shape,energy above the lowest (kcal/mol)
1,C1-S2-C3-C4 -158°; C3-C4-C5-N6 137°; C4-C5-N6-H14 176°,0.00
2,C1-S2-C3-C4 -179°; C3-C4-C5-N6 115°; C4-C5-N6-H14 61°,0.61
3,C1-S2-C3-C4 -155°; C3-C4-C5-N6 153°; C4-C5-N6-H14 69°,1.38
4,C1-S2-C3-C4 -180°; C3-C4-C5-N6 1°; C4-C5-N6-H14 59°,1.60

15
CS/C=C\CN conformer 1, 0.00 kcal/mol
C 2.630 1.461 0.009
S 1.691 -0.058 -0.230
C 0.150 0.636 -0.694
C -1.026 0.009 -0.587
C -1.231 -1.348 0.001
N -2.422 -1.339 0.852
H 2.617 2.062 -0.898
H 2.239 2.035 0.845
H 3.655 1.167 0.222
H 0.207 1.620 -1.142
H -1.914 0.510 -0.952
H -1.409 -2.067 -0.803
H -0.317 -1.663 0.517
H -2.612 -2.270 1.197
H -2.259 -0.755 1.661

15
CS/C=C\CN conformer 2, 0.61 kcal/mol
C -0.985 2.507 -1.370
S 0.251 1.250 -1.000
C -0.772 0.085 -0.181
C -0.344 -1.075 0.330
C 1.078 -1.550 0.320
N 1.689 -1.666 1.646
H -1.756 2.108 -2.025
H -0.467 3.313 -1.882
H -1.429 2.894 -0.456
H -1.815 0.369 -0.107
H -1.073 -1.708 0.822
H 1.139 -2.529 -0.157
H 1.694 -0.875 -0.275
H 1.179 -2.340 2.203
H 1.611 -0.781 2.130

15
CS/C=C\CN conformer 3, 1.38 kcal/mol
C -2.920 -0.202 0.944
S -1.154 -0.378 1.254
C -0.544 0.767 0.080
C 0.679 0.700 -0.452
C 1.677 -0.379 -0.167
N 2.590 -0.533 -1.300
H -3.228 0.832 1.082
H -3.172 -0.539 -0.058
H -3.433 -0.824 1.673
H -1.209 1.587 -0.162
H 0.988 1.487 -1.130
H 2.192 -0.159 0.778
H 1.145 -1.321 -0.019
H 3.185 0.282 -1.379
H 3.205 -1.320 -1.144

15
CS/C=C\CN conformer 4, 1.60 kcal/mol
C -0.846 2.675 0.321
S -0.666 1.087 -0.510
C 0.266 0.250 0.726
C 0.731 -1.003 0.712
C 0.598 -2.064 -0.346
N -0.118 -1.741 -1.569
H -1.393 2.565 1.253
H -1.413 3.315 -0.351
H 0.126 3.127 0.504
H 0.466 0.866 1.594
H 1.285 -1.309 1.594
H 1.602 -2.398 -0.621
H 0.118 -2.936 0.105
H 0.314 -0.961 -2.044
H -1.071 -1.473 -1.368

## C[Si](C)(C)c1[nH]nnc1OCc1cccnn1

conformer,shape,energy above the lowest (kcal/mol)
1,C1-Si2-C5-N6 119°; N8-C9-O10-C11 -26°; C9-O10-C11-C12 -70°; O10-C11-C12-C13 100°,0.00
2,C1-Si2-C5-N6 1°; N8-C9-O10-C11 13°; C9-O10-C11-C12 77°; O10-C11-C12-C13 -96°,0.03
3,C1-Si2-C5-N6 123°; N8-C9-O10-C11 6°; C9-O10-C11-C12 80°; O10-C11-C12-C13 -95°,0.09
4,C1-Si2-C5-N6 -5°; N8-C9-O10-C11 -4°; C9-O10-C11-C12 176°; O10-C11-C12-C13 -27°,0.98

## C[Si](C)(C)CC(O)(O)C(N)=O

conformer,shape,energy above the lowest (kcal/mol)
1,C1-Si2-C5-C6 -81°; Si2-C5-C6-O7 44°; C5-C6-O7-H23 106°; C5-C6-O8-H24 157°; C5-C6-C9-N10 80°; hydrogen bond O7-H···O11 1.98 Å,0.00
2,C1-Si2-C5-C6 47°; Si2-C5-C6-O7 -67°; C5-C6-O7-H23 107°; C5-C6-O8-H24 154°; C5-C6-C9-N10 79°; hydrogen bond O7-H···O11 2.01 Å,0.02
3,C1-Si2-C5-C6 51°; Si2-C5-C6-O7 59°; C5-C6-O7-H23 -161°; C5-C6-O8-H24 -107°; C5-C6-C9-N10 -79°; hydrogen bond O8-H···O11 1.98 Å,0.26
4,C1-Si2-C5-C6 78°; Si2-C5-C6-O7 60°; C5-C6-O7-H23 147°; C5-C6-O8-H24 92°; C5-C6-C9-N10 100°; hydrogen bond O8-H···O11 2.14 Å,1.57

## CN(C)[C@@H](Br)N(C(=O)C1CCCCC1)c1c(NO)n[nH]c1NN

conformer,shape,energy above the lowest (kcal/mol)
1,C1-N2-C4-Br5 -53°; N2-C4-N6-C7 146°; C4-N6-C7-O8 -1°; N6-C7-C9-C10 95°; C4-N6-C15-C16 96°; C7 on C9 equatorial; hydrogen bond O18-H···N2 2.22 Å,0.00
2,C1-N2-C4-Br5 -52°; N2-C4-N6-C7 156°; C4-N6-C7-O8 165°; N6-C7-C9-C10 164°; C4-N6-C15-C16 72°; C7 on C9 equatorial; hydrogen bond O18-H···N2 2.23 Å; hydrogen bond N22-H···O8 2.18 Å,2.53

## O[C@@H](c1ccccc1)c1nccnn1

conformer,shape,energy above the lowest (kcal/mol)
1,H15-O1-C2-C3 -108°; O1-C2-C3-C4 -151°; O1-C2-C9-N10 165°; hydrogen bond O1-H···N14 2.00 Å,0.00
2,H15-O1-C2-C3 -91°; O1-C2-C3-C4 11°; O1-C2-C9-N10 -30°; hydrogen bond O1-H···N10 2.11 Å,0.35
3,H15-O1-C2-C3 50°; O1-C2-C3-C4 39°; O1-C2-C9-N10 -52°,2.96